Computed positions (Å), relaxed positions (Å), forces (eV/Å, ±0.009) and work on the way back, half of force times distance (eV), a distorted molecule. Atoms in the order of the SMILES, hydrogens last

CC(=O)OCNC(=O)[C@H](N)c1ccc(Cl)cc1:

atom x y z x0 y0 z0 Fx Fy Fz work
C1 4.591 1.361 -2.285 4.591 1.361 -2.285 0.022 -0.017 -0.034 0.000
C2 3.522 0.435 -1.793 3.522 0.435 -1.793 -0.006 -0.013 0.016 0.000
O3 3.654 -0.390 -0.922 3.654 -0.390 -0.922 -0.004 0.002 -0.007 0.000
O4 2.367 0.627 -2.456 2.367 0.627 -2.456 -0.012 -0.006 -0.003 0.000
C5 1.305 -0.267 -2.069 1.305 -0.267 -2.069 0.018 0.041 -0.013 0.000
N6 0.823 -0.012 -0.759 0.823 -0.012 -0.759 0.016 -0.037 0.072 0.000
C7 -0.250 0.790 -0.535 -0.250 0.790 -0.535 -0.090 0.030 -0.122 0.000
O8 -0.896 1.332 -1.410 -0.896 1.332 -1.410 0.048 -0.030 0.056 0.000
C9 -0.643 0.927 0.939 -0.643 0.927 0.939 -0.429 0.304 -0.101 0.000
N10 0.498 0.663 1.810 0.498 0.663 1.810 -0.121 -0.127 0.038 0.000
C11 -1.766 -0.049 1.210 -1.766 -0.049 1.210 6.166 -3.150 1.602 0.000
C12 -3.021 0.037 1.078 -3.083 0.337 0.970 -2.500 14.063 -4.904 2.452
C13 -4.132 -0.551 1.174 -4.132 -0.551 1.174 -4.624 -5.573 1.459 0.000
C14 -3.853 -1.834 1.625 -3.853 -1.834 1.625 -0.858 -1.299 0.346 0.000
Cl15 -5.155 -2.943 1.894 -5.155 -2.943 1.894 -0.045 -0.184 0.054 0.000
C16 -2.548 -2.242 1.865 -2.548 -2.242 1.865 0.056 -0.091 0.049 0.000
C17 -1.507 -1.344 1.653 -1.507 -1.344 1.653 1.400 -0.917 0.399 0.000
H18 5.450 1.304 -1.627 5.450 1.304 -1.627 -0.003 0.001 0.004 0.000
H19 4.880 1.062 -3.292 4.880 1.062 -3.292 -0.009 0.013 0.022 0.000
H20 4.210 2.377 -2.338 4.210 2.377 -2.338 -0.001 0.010 0.002 0.000
H21 1.674 -1.285 -2.135 1.674 -1.285 -2.135 0.011 -0.020 0.001 0.000
H22 0.512 -0.073 -2.780 0.512 -0.073 -2.780 -0.004 -0.002 -0.007 0.000
H23 1.331 -0.353 0.042 1.331 -0.353 0.042 -0.003 -0.001 -0.026 0.000
H24 -1.044 1.940 1.031 -1.044 1.940 1.031 -0.077 -0.028 -0.011 0.000
H25 0.188 0.578 2.769 0.188 0.578 2.769 0.011 0.007 0.001 0.000
H26 1.155 1.431 1.773 1.155 1.431 1.773 -0.025 0.013 -0.026 0.000
H27 -3.290 1.335 0.609 -3.290 1.335 0.609 0.693 -3.235 1.191 0.000
H28 -5.153 -0.254 0.992 -5.153 -0.254 0.992 0.340 0.414 -0.112 0.000
H29 -2.353 -3.246 2.211 -2.353 -3.246 2.211 -0.006 0.027 -0.008 0.000
H30 -0.487 -1.656 1.831 -0.487 -1.656 1.831 0.036 -0.195 0.061 0.000

Sum of the work: 2.452 eV. Energy above the relaxed shape: 2.866 eV